Calculated vibrations (isolated molecules, harmonic):

**CO[C@@H](Cl)C(=O)c1nc(S(=O)(=O)CS)c(N)c(Cl)c1F, C9H9Cl2FN2O4S2**

Vibrational wavenumbers, cm⁻¹: 22, 32, 43, 49, 67, 81, 93, 116, 124, 140, 167, 178, 182, 212, 223, 256, 264, 266, 278, 300, 310, 334, 358, 367, 384, 397, 445, 472, 496, 508, 544, 581, 598, 604, 648, 675, 679, 705, 732, 762, 789, 809, 811, 830, 889, 985, 999, 1069, 1120, 1144, 1165, 1170, 1182, 1186, 1232, 1246, 1254, 1295, 1337, 1343, 1378, 1404, 1429, 1467, 1485, 1500, 1505, 1516, 1576, 1612, 1658, 1783, 2702, 3027, 3065, 3097, 3104, 3136, 3168, 3532, 3669
Zero-point energy: 492.6 kJ/mol
Entropy at 298.15 K (vibrations below 60 cm^-1 counted as 60): 632.9 J/(mol K)
Rotational constants (GHz): 0.282, 0.211, 0.144

**c1coc(-c2ccc(-c3ccncc3)s2)c1, C13H9NOS**

Vibrational wavenumbers, cm⁻¹: 30, 39, 54, 71, 123, 160, 225, 241, 325, 371, 382, 397, 453, 494, 557, 592, 602, 645, 674, 679, 709, 745, 748, 762, 811, 819, 836, 874, 879, 895, 902, 903, 977, 984, 1003, 1007, 1012, 1041, 1080, 1094, 1105, 1112, 1191, 1226, 1244, 1245, 1263, 1282, 1312, 1349, 1370, 1425, 1444, 1484, 1521, 1546, 1573, 1599, 1641, 1647, 3172, 3174, 3191, 3202, 3216, 3234, 3256, 3270, 3295
Zero-point energy: 489.2 kJ/mol
Entropy at 298.15 K (vibrations below 60 cm^-1 counted as 60): 474.9 J/(mol K)
Rotational constants (GHz): 2.052, 0.208, 0.189

**NC(=O)NS(=O)(=O)[C@@H]1CSc2snnc21, C5H6N4O3S3**

Vibrational wavenumbers, cm⁻¹: 33, 57, 81, 97, 114, 191, 212, 227, 263, 290, 312, 320, 340, 383, 385, 474, 500, 526, 542, 554, 566, 578, 596, 613, 652, 693, 716, 764, 772, 843, 881, 940, 989, 1013, 1044, 1128, 1128, 1155, 1187, 1196, 1260, 1289, 1290, 1354, 1394, 1405, 1434, 1467, 1487, 1626, 1803, 3082, 3096, 3151, 3582, 3583, 3735
Zero-point energy: 355.3 kJ/mol
Entropy at 298.15 K (vibrations below 60 cm^-1 counted as 60): 490.0 J/(mol K)
Rotational constants (GHz): 0.663, 0.463, 0.403

**CS[C@@H](C)CC(C)=O, C6H12OS**

Vibrational wavenumbers, cm⁻¹: 48, 60, 89, 111, 140, 174, 237, 248, 265, 323, 379, 447, 476, 580, 721, 754, 819, 848, 925, 967, 975, 981, 997, 1055, 1126, 1150, 1183, 1240, 1266, 1345, 1360, 1387, 1404, 1409, 1456, 1474, 1476, 1486, 1491, 1499, 1516, 1775, 3023, 3039, 3044, 3045, 3059, 3073, 3114, 3120, 3125, 3133, 3146, 3164
Zero-point energy: 447.1 kJ/mol
Entropy at 298.15 K (vibrations below 60 cm^-1 counted as 60): 428.5 J/(mol K)
Rotational constants (GHz): 3.825, 0.807, 0.740